## Bond dissociation enthalpies (calculated, gas phase, 298.15 K, machine-learned potential, ±1.9 kJ/mol)

### COC(=O)c1ccc2c(C(F)(F)F)c[nH]c2c1

bond,radicals formed,bond dissociation enthalpy (kJ/mol)
C-O,[CH3] (methyl radical) + [O]C(=O)c1ccc2c(C(F)(F)F)c[nH]c2c1,366.6
N-H,COC(=O)c1ccc2c(c1)[N]C=C2C(F)(F)F + [H] (hydrogen atom),405.2
C-H,[CH2]OC(=O)c1ccc2c(C(F)(F)F)c[nH]c2c1 + [H] (hydrogen atom),415.0
C-O,C[O] (methoxy radical) + O=[C]c1ccc2c(C(F)(F)F)c[nH]c2c1,420.7
C-C,CO[C]=O + FC(F)(F)c1c[nH]c2c[c]ccc12,455.4
C-H,COC(=O)c1[c]cc2c(C(F)(F)F)c[nH]c2c1 + [H] (hydrogen atom),478.0
C-H,COC(=O)c1c[c]c2c(C(F)(F)F)c[nH]c2c1 + [H] (hydrogen atom),478.4
C-H,COC(=O)c1[c]c2[nH]cc(C(F)(F)F)c2cc1 + [H] (hydrogen atom),481.4
C-C,COC(=O)c1ccc2[c]c[nH]c2c1 + F[C](F)F,496.8
C-H,COC(=O)c1ccc2c(C(F)(F)F)[c][nH]c2c1 + [H] (hydrogen atom),505.2
C-F,COC(=O)c1ccc2c([C](F)F)c[nH]c2c1 + [F] (fluorine atom),506.7

### C#CC=CC=O

bond,radicals formed,bond dissociation enthalpy (kJ/mol)
C-H,C#CC=C[C]=O + [H] (hydrogen atom),379.0
C-C,[CH]=CC#C + [CH]=O (formyl radical),413.3
C-H,C#C[C]=CC=O + [H] (hydrogen atom),424.5
C-H,C#CC=[C]C=O + [H] (hydrogen atom),479.0
C-H,[C]#CC=CC=O + [H] (hydrogen atom),560.3
C-C,[C]#C + [CH]=CC=O,580.1

### COC(C)(O)C(C)C

bond,radicals formed,bond dissociation enthalpy (kJ/mol)
C-O,[CH3] (methyl radical) + CC(C)C(C)([O])O,345.4
C-C,CO[C](C)O + C[CH]C (isopropyl radical),356.0
C-C,CO[C](O)C(C)C + [CH3] (methyl radical),367.3
C-C,C[CH]C(C)(O)OC + [CH3] (methyl radical),367.9
C-O,C[O] (methoxy radical) + C[C](O)C(C)C,375.5
C-H,[CH2]OC(C)(O)C(C)C + [H] (hydrogen atom),401.8
C-H,COC(C)(O)[C](C)C + [H] (hydrogen atom),403.6
C-O,CO[C](C)C(C)C + [OH] (hydroxyl radical),419.3
C-H,[CH2]C(C)C(C)(O)OC + [H] (hydrogen atom),423.1
C-H,[CH2]C(O)(OC)C(C)C + [H] (hydrogen atom),430.2
O-H,COC(C)([O])C(C)C + [H] (hydrogen atom),443.7